**Bonds broken and formed (calculated, gas phase, 298.15 K, bond dissociation enthalpies in kJ/mol, machine-learned potential, ±1.9 kJ/mol)**

CCC(C)C#N + ClCl (chlorine) -> CCC(C)(Cl)C#N + Cl (hydrogen chloride)
Broken: C-H in CCC(C)C#N 376.8, Cl-Cl in ClCl (chlorine) 242.0
Formed: C-Cl in CCC(C)(Cl)C#N 300.4, H-Cl in Cl (hydrogen chloride) 431.1
ΔH = 618.8 - 731.5 = -112.7 kJ/mol

CCC(C)C(C)C + OO (hydrogen peroxide) -> CC(C)C(C)CCO + O (water)
Broken: C-H in CCC(C)C(C)C 422.9, O-O in OO (hydrogen peroxide) 209.5
Formed: C-O in CC(C)C(C)CCO 392.6, H-O in O (water) 496.4
ΔH = 632.4 - 889.0 = -256.6 kJ/mol

CCC(C)C(N)=O + N (ammonia) -> CCC(C)N + NC=O (formamide)
Broken: C-C in CCC(C)C(N)=O 359.9, N-H in N (ammonia) 448.6
Formed: C-N in CCC(C)N 359.4, C-H in NC=O (formamide) 392.6
ΔH = 808.5 - 752.0 = 56.5 kJ/mol

CCC(C)C1CCC1 + O (water) -> CO (methanol) + CC(C)C1CCC1 (isopropylcyclobutane)
Broken: C-C in CCC(C)C1CCC1 373.1, O-H in O (water) 496.4
Formed: C-O in CO (methanol) 384.1, C-H in CC(C)C1CCC1 (isopropylcyclobutane) 425.7
ΔH = 869.5 - 809.8 = 59.7 kJ/mol

CCC(C)CC + BrBr (bromine) -> CCC(C)Br + CCBr (bromoethane)
Broken: C-C in CCC(C)CC 360.7, Br-Br in BrBr (bromine) 192.5
Formed: C-Br in CCC(C)Br 299.8, C-Br in CCBr (bromoethane) 296.5
ΔH = 553.2 - 596.3 = -43.1 kJ/mol

CCC(C)CC#N + Cl (hydrogen chloride) -> N#CCCl + CCCC (butane)
Broken: C-C in CCC(C)CC#N 345.5, Cl-H in Cl (hydrogen chloride) 431.1
Formed: C-Cl in N#CCCl 297.3, C-H in CCCC (butane) 412.8
ΔH = 776.6 - 710.1 = 66.5 kJ/mol

CCC(C)CC(C)=O + [H][H] (hydrogen) -> CC (ethane) + CCCC(C)=O
Broken: C-C in CCC(C)CC(C)=O 364.1, H-H in [H][H] (hydrogen) 435.4
Formed: C-H in CC (ethane) 422.8, C-H in CCCC(C)=O 413.8
ΔH = 799.5 - 836.6 = -37.1 kJ/mol